## Calculated bond lengths and angles (isolated molecules, atoms numbered as in the SMILES, hydrogens last)

### COCCSCC(C)=O

bond	length (Å)
C1-O2	1.416
O2-C3	1.409
C3-C4	1.521
C4-S5	1.808
S5-C6	1.815
C6-C7	1.509
C7-C8	1.504
C7=O9	1.215

angle	value (degrees)
C1-O2-C3	112.9
O2-C3-C4	114.2
C3-C4-S5	114.1
C4-S5-C6	101.0
S5-C6-C7	108.3
C6-C7-C8	116.9
C6-C7-O9	120.7
C8-C7-O9	122.4

### CCc1c[nH]c2cc(C#N)ccc12

bond	length (Å)
C1-C2	1.528
C2-C3	1.494
C3:C4	1.368
C4:N5	1.379
N5:C6	1.370
C6:C7	1.390
C7:C8	1.390
C8-C9	1.434
C9#N10	1.159
C8:C11	1.412
C11:C12	1.380
C12:C13	1.402
C13:C3	1.435
C13:C6	1.414

angle	value (degrees)
C1-C2-C3	112.6
C2-C3-C4	127.5
C2-C3-C13	126.5
C4-C3-C13	106.0
C3-C4-N5	110.3
C4-N5-C6	108.9
N5-C6-C7	130.2
N5-C6-C13	107.4
C7-C6-C13	122.5
C6-C7-C8	117.0
C7-C8-C9	119.1
C7-C8-C11	121.7
C9-C8-C11	119.2
C8-C9-N10	179.9